**Bond lengths and angles (computed, gas phase, atoms numbered as in the SMILES, hydrogens last)**

**C#C[C@@H]1CNCC[C@@H]1/N=N\[C@@H]1NC[C@H]2[C@@H]1CCN[C@H]2C(C)=O**

bond: length (Å)
C1#C2: 1.206
C2-C3: 1.461
C3-C4: 1.540
C4-N5: 1.453
N5-C6: 1.458
C6-C7: 1.529
C7-C8: 1.530
C8-N9: 1.480
N9=N10: 1.239
N10-C11: 1.480
C11-N12: 1.462
N12-C13: 1.474
C13-C14: 1.531
C14-C15: 1.537
C15-C16: 1.530
C16-C17: 1.520
C17-N18: 1.453
N18-C19: 1.440
C19-C20: 1.520
C20-C21: 1.507
C20=O22: 1.211
C8-C3: 1.537
C15-C11: 1.537
C19-C14: 1.529

angle: value (degrees)
C1-C2-C3: 179.2
C2-C3-C4: 111.7
C2-C3-C8: 111.4
C4-C3-C8: 110.9
C3-C4-N5: 113.0
C4-N5-C6: 111.9
N5-C6-C7: 113.5
C6-C7-C8: 111.6
C7-C8-N9: 108.1
C7-C8-C3: 109.8
N9-C8-C3: 107.3
C8-N9-N10: 121.4
N9-N10-C11: 121.7
N10-C11-N12: 106.8

**C=C[C@@H](S/C=C/Oc1ccccc1)[C@@H]1CO1**

bond: length (Å)
C1=C2: 1.333
C2-C3: 1.496
C3-S4: 1.837
S4-C5: 1.755
C5=C6: 1.334
C6-O7: 1.360
O7-C8: 1.378
C8:C9: 1.389
C9:C10: 1.388
C10:C11: 1.393
C11:C12: 1.389
C12:C13: 1.392
C3-C14: 1.499
C14-C15: 1.457
C15-O16: 1.434
C13:C8: 1.389
O16-C14: 1.431

angle: value (degrees)
C1-C2-C3: 125.2
C2-C3-S4: 110.7
C2-C3-C14: 114.3
S4-C3-C14: 110.5
C3-S4-C5: 101.4
S4-C5-C6: 120.0
C5-C6-O7: 121.2
C6-O7-C8: 116.4
O7-C8-C9: 116.7
O7-C8-C13: 122.0
C9-C8-C13: 121.2
C8-C9-C10: 119.2
C9-C10-C11: 120.5
C10-C11-C12: 119.6

**C=C[C@@H](S/C=C/Oc1ccccc1)[C@H]1CO1**

bond: length (Å)
C1=C2: 1.332
C2-C3: 1.496
C3-S4: 1.831
S4-C5: 1.754
C5=C6: 1.337
C6-O7: 1.359
O7-C8: 1.386
C8:C9: 1.389
C9:C10: 1.389
C10:C11: 1.392
C11:C12: 1.390
C12:C13: 1.391
C3-C14: 1.504
C14-C15: 1.461
C15-O16: 1.433
C13:C8: 1.386
O16-C14: 1.429

angle: value (degrees)
C1-C2-C3: 123.7
C2-C3-S4: 106.6
C2-C3-C14: 110.6
S4-C3-C14: 111.5
C3-S4-C5: 101.4
S4-C5-C6: 119.1
C5-C6-O7: 127.1
C6-O7-C8: 118.0
O7-C8-C9: 120.8
O7-C8-C13: 117.6
C9-C8-C13: 121.5
C8-C9-C10: 118.8
C9-C10-C11: 120.5
C10-C11-C12: 119.8

**C#Cc1cnc(C=C)nc1**

bond: length (Å)
C1#C2: 1.207
C2-C3: 1.424
C3:C4: 1.398
C4:N5: 1.324
N5:C6: 1.342
C6-C7: 1.467
C7=C8: 1.335
C6:N9: 1.341
N9:C10: 1.329
C10:C3: 1.394

angle: value (degrees)
C1-C2-C3: 179.8
C2-C3-C4: 122.1
C2-C3-C10: 122.1
C4-C3-C10: 115.7
C3-C4-N5: 122.6
C4-N5-C6: 116.8
N5-C6-C7: 118.4
N5-C6-N9: 125.5
C7-C6-N9: 116.1
C6-C7-C8: 123.5
C6-N9-C10: 116.8
N9-C10-C3: 122.5

**CC(=O)N/C(O)=C/C(=O)CC(F)F**

bond: length (Å)
C1-C2: 1.506
C2=O3: 1.208
C2-N4: 1.388
N4-C5: 1.375
C5-O6: 1.316
C5=C7: 1.373
C7-C8: 1.424
C8=O9: 1.249
C8-C10: 1.510
C10-C11: 1.506
C11-F12: 1.360
C11-F13: 1.359

angle: value (degrees)
C1-C2-O3: 123.8
C1-C2-N4: 113.1
O3-C2-N4: 123.1
C2-N4-C5: 128.2
N4-C5-O6: 111.1
N4-C5-C7: 126.3
O6-C5-C7: 122.6
C5-C7-C8: 117.9
C7-C8-O9: 123.3
C7-C8-C10: 118.8
O9-C8-C10: 117.9
C8-C10-C11: 110.9
C10-C11-F12: 109.6
C10-C11-F13: 109.6